## Reaction enthalpies from bond strengths (computed, gas phase, 298.15 K, bond dissociation enthalpies in kJ/mol, ±2 kJ/mol)

C#CC(C)COC + hydrogen bromide, Br → C#CC(C)Br + dimethyl ether, COC; broken C-C in C#CC(C)COC 313.5, Br-H in hydrogen bromide, Br 364.7; formed C-Br in C#CC(C)Br 238.5, C-H in dimethyl ether, COC 402.0; ΔH 678.2 - 640.5 = 37.7 kJ/mol

C#CCC=CCN + hydrogen bromide, Br → NBr + C#CCC=CC; broken N-C in C#CCC=CCN 297.5, Br-H in hydrogen bromide, Br 364.7; formed N-Br in NBr 217.8, C-H in C#CCC=CC 366.5; ΔH 662.2 - 584.3 = 77.9 kJ/mol

c1cc2sccc2cn1 + chloromethane, CCl → Cc1cc2cnccc2s1 + hydrogen chloride, Cl; broken C-H in c1cc2sccc2cn1 490.6, C-Cl in chloromethane, CCl 349.7; formed C-C in Cc1cc2cnccc2s1 455.2, H-Cl in hydrogen chloride, Cl 431.1; ΔH 840.3 - 886.3 = -46.0 kJ/mol

NCC=CC=C=O + bromine, BrBr → NCBr + O=C=CC=CBr; broken C-C in NCC=CC=C=O 395.9, Br-Br in bromine, BrBr 192.5; formed C-Br in NCBr 285.1, C-Br in O=C=CC=CBr 345.2; ΔH 588.4 - 630.3 = -41.9 kJ/mol